Bonds broken and formed (calculated, gas phase, 298.15 K, bond dissociation enthalpies in kcal/mol, from a machine-learned potential, ±0.5 kcal/mol)

O=Cc1ncccc1Cl + Cl → Clc1cccnc1Cl + C=O
Broken: C-C in O=Cc1ncccc1Cl 90.8, Cl-H in Cl 103.0
Formed: C-Cl in Clc1cccnc1Cl 92.0, C-H in C=O 88.1
ΔH = 193.8 - 180.1 = 13.7 kcal/mol